Isomers, computed (gas phase, 298.15 K, from a machine-learned potential, ±0.9 kJ/mol)

**C16H27N4OPS**

isomer: relative enthalpy (kJ/mol)
- CN(c1nncs1)[C@@H]1C[C@H](C(=O)N[C@H]2CCCC[C@H]2P(C)C)C1: 0
- CN(c1nncs1)[C@@H]1C[C@@H](C(=O)N[C@H]2CCCC[C@@H]2P(C)C)C1: 2
- CN(c1nncs1)[C@@H]1C[C@H](C(=O)N[C@H]2CCCC[C@@H]2P(C)C)C1: 3
- CN(c1nncs1)[C@@H]1C[C@@H](C(=O)N[C@H]2CCCC[C@H]2P(C)C)C1: 8

**C4H7NO2S**

- CSC/C(C=O)=N\O: 0
- CSC/C(C=O)=N/O: 14

**C6H13BN2O2**

- N[C@]12CC[C@H]1[C@@H](B(O)O)NC2: 0
- N[C@]12CC[C@H]1[C@H](B(O)O)NC2: 4
- N[C@]12CC[C@@H]1[C@H](B(O)O)NC2: 102
- N[C@]12CC[C@@H]1[C@@H](B(O)O)NC2: 104